## Bond lengths and angles, calculated (isolated molecules, atoms numbered as in the SMILES, hydrogens last)

### CON1CCN(C(C)C)CC1

bond	length (Å)
C1-O2	1.414
O2-N3	1.435
N3-C4	1.456
C4-C5	1.517
C5-N6	1.454
N6-C7	1.467
C7-C8	1.530
C7-C9	1.521
N6-C10	1.455
C10-C11	1.518
C11-N3	1.456

angle	value (degrees)
C1-O2-N3	108.0
O2-N3-C4	106.4
O2-N3-C11	106.3
C4-N3-C11	109.5
N3-C4-C5	108.5
C4-C5-N6	109.9
C5-N6-C7	112.8
C5-N6-C10	109.7
C7-N6-C10	114.6
N6-C7-C8	114.8
N6-C7-C9	110.5
C8-C7-C9	110.7
N6-C10-C11	109.7
C10-C11-N3	108.5

### C=CN[C@]1(OC(F)(F)F)CCS[C@H](NC)C[C@H]1OC

bond	length (Å)
C1=C2	1.334
C2-N3	1.398
N3-C4	1.426
C4-O5	1.482
O5-C6	1.330
C6-F7	1.347
C6-F8	1.325
C6-F9	1.341
C4-C10	1.520
C10-C11	1.523
C11-S12	1.806
S12-C13	1.849
C13-N14	1.446
N14-C15	1.456
C13-C16	1.523
C16-C17	1.539
C17-O18	1.404
O18-C19	1.414
C17-C4	1.538

angle	value (degrees)
C1-C2-N3	124.3
C2-N3-C4	120.6
N3-C4-O5	111.9
N3-C4-C10	112.7
N3-C4-C17	108.0
O5-C4-C10	100.5
O5-C4-C17	110.2
C10-C4-C17	113.4
C4-O5-C6	122.5
O5-C6-F7	113.9
O5-C6-F8	108.5
O5-C6-F9	113.6
F7-C6-F8	107.7
F7-C6-F9	105.7